**Calculated isomers (gas phase, 298.15 K, from a machine-learned potential, ±0.01 eV)**

**C9H13NO4**

| isomer | ΔH relative to the lowest isomer listed (eV) |
| --- | --- |
| C=C[C@@H](CC(C)=O)OC/C=C/[N+](=O)[O-] | 0.000 |
| C=C[C@@H](CC(C)=O)OC/C=C\[N+](=O)[O-] | 0.088 |

**C5H7BrO4S**

| isomer | ΔH relative to the lowest isomer listed (eV) |
| --- | --- |
| CS(=O)(=O)CC(=O)/C=C(\O)Br | 0.000 |
| CS(=O)(=O)CC(=O)/C=C(/O)Br | 0.450 |

**C10H18OSSi**

| isomer | ΔH relative to the lowest isomer listed (eV) |
| --- | --- |
| C[S@@](=O)/C=C/C=C/C=C/[Si](C)(C)C | 0.000 |
| C[S@@](=O)/C=C/C=C\C=C\[Si](C)(C)C | 0.056 |
| C[S@@](=O)/C=C/C=C/C=C\[Si](C)(C)C | 0.074 |
| C[S@@](=O)/C=C/C=C\C=C/[Si](C)(C)C | 0.148 |

**C14H11Cl**

| isomer | ΔH relative to the lowest isomer listed (eV) |
| --- | --- |
| C#C/C=C/C=C/C=C/c1ccc(Cl)cc1 | 0.000 |
| C#C/C=C/C=C\C=C\c1ccc(Cl)cc1 | 0.064 |
| C#C/C=C/C=C/C=C\c1ccc(Cl)cc1 | 0.105 |
| C#C/C=C/C=C\C=C/c1ccc(Cl)cc1 | 0.176 |